Dissociation curves (calculated, isolated molecules, molecules kept rigid in the shapes that they have in contact, zero with the same shapes far apart, machine-learned potential, ±0.1 kcal/mol)

**C[C@@H]1CN1 and C#N, N···H**

distance (Å)	energy (kcal/mol)
1.60	-3.7
1.80	-7.1
2.00	-7.9
2.20	-7.4
2.40	-6.6
2.70	-5.2
3.00	-4.0
3.50	-2.6
4.00	-1.7
5.00	-0.9
6.00	-0.5
8.00	-0.2

**C[C@@H]([SiH3])CC=O and C, C···C**

distance (Å)	energy (kcal/mol)
3.16	-0.6
3.36	-1.3
3.56	-1.4
3.76	-1.3
3.96	-1.1
4.26	-0.9
4.56	-0.6
5.06	-0.4
5.56	-0.2
6.56	-0.1
7.56	0.0
9.56	0.0

**C#CC[C@@H](O)Cl and COC, H···O**

distance (Å)	energy (kcal/mol)
1.40	-1.7
1.60	-7.4
1.80	-8.6
2.00	-8.0
2.20	-6.8
2.50	-5.0
2.80	-3.6
3.30	-2.1
3.80	-1.2
4.80	-0.6
5.80	-0.3
7.80	-0.1